Bond strengths (calculated, gas phase, 298.15 K, some bonds left out, from a machine-learned potential, ±2 kJ/mol)

C=CC=CC(O)C(C)=O:

{"bond": "C-C", "radicals_formed": "C=CC=C[CH]O + C[C]=O", "bond_dissociation_enthalpy_kj_per_mol": 258}
{"bond": "C-H", "radicals_formed": "C=CC=C[C](O)C(C)=O + [H]", "bond_dissociation_enthalpy_kj_per_mol": 279}
{"bond": "C-O", "radicals_formed": "C=CC=C[CH]C(C)=O + [OH]", "bond_dissociation_enthalpy_kj_per_mol": 306}
{"bond": "C-C", "radicals_formed": "[CH]=CC=C + CC(=O)[CH]O", "bond_dissociation_enthalpy_kj_per_mol": 349}
{"bond": "C-C", "radicals_formed": "C=CC=CC(O)[C]=O + [CH3]", "bond_dissociation_enthalpy_kj_per_mol": 368}
{"bond": "C-H", "radicals_formed": "[CH2]C(=O)C(O)C=CC=C + [H]", "bond_dissociation_enthalpy_kj_per_mol": 402}
{"bond": "C-H", "radicals_formed": "C=[C]C=CC(O)C(C)=O + [H]", "bond_dissociation_enthalpy_kj_per_mol": 424}
{"bond": "C-H", "radicals_formed": "C=C[C]=CC(O)C(C)=O + [H]", "bond_dissociation_enthalpy_kj_per_mol": 427}
{"bond": "O-H", "radicals_formed": "C=CC=CC([O])C(C)=O + [H]", "bond_dissociation_enthalpy_kj_per_mol": 448}
{"bond": "C-H", "radicals_formed": "C=CC=[C]C(O)C(C)=O + [H]", "bond_dissociation_enthalpy_kj_per_mol": 463}
{"bond": "C-H", "radicals_formed": "[CH]=CC=CC(O)C(C)=O + [H]", "bond_dissociation_enthalpy_kj_per_mol": 469}
{"bond": "C-C", "radicals_formed": "[CH]=C + [CH]=CC(O)C(C)=O", "bond_dissociation_enthalpy_kj_per_mol": 488}

Cc1ncc(C#N)cn1:

{"bond": "C-H", "radicals_formed": "[CH2]c1ncc(C#N)cn1 + [H]", "bond_dissociation_enthalpy_kj_per_mol": 385}
{"bond": "C-C", "radicals_formed": "[CH3] + N#Cc1cn[c]nc1", "bond_dissociation_enthalpy_kj_per_mol": 437}
{"bond": "C-H", "radicals_formed": "Cc1n[c]c(C#N)cn1 + [H]", "bond_dissociation_enthalpy_kj_per_mol": 449}
{"bond": "C-C", "radicals_formed": "Cc1nc[c]cn1 + [C]#N", "bond_dissociation_enthalpy_kj_per_mol": 558}

NCOC(=O)C(O)S:

{"bond": "C-S", "radicals_formed": "NCOC(=O)[CH]O + [SH]", "bond_dissociation_enthalpy_kj_per_mol": 248}
{"bond": "C-O", "radicals_formed": "NCOC(=O)[CH]S + [OH]", "bond_dissociation_enthalpy_kj_per_mol": 337}
{"bond": "C-H", "radicals_formed": "NCOC(=O)[C](O)S + [H]", "bond_dissociation_enthalpy_kj_per_mol": 342}
{"bond": "C-C", "radicals_formed": "NCO[C]=O + O[CH]S", "bond_dissociation_enthalpy_kj_per_mol": 353}
{"bond": "S-H", "radicals_formed": "NCOC(=O)C(O)[S] + [H]", "bond_dissociation_enthalpy_kj_per_mol": 365}
{"bond": "C-N", "radicals_formed": "[NH2] + [CH2]OC(=O)C(O)S", "bond_dissociation_enthalpy_kj_per_mol": 384}
{"bond": "C-H", "radicals_formed": "N[CH]OC(=O)C(O)S + [H]", "bond_dissociation_enthalpy_kj_per_mol": 409}
{"bond": "C-O", "radicals_formed": "NC[O] + O=[C]C(O)S", "bond_dissociation_enthalpy_kj_per_mol": 423}
{"bond": "N-H", "radicals_formed": "[NH]COC(=O)C(O)S + [H]", "bond_dissociation_enthalpy_kj_per_mol": 435}
{"bond": "O-H", "radicals_formed": "NCOC(=O)C([O])S + [H]", "bond_dissociation_enthalpy_kj_per_mol": 448}